Reaction enthalpies from bond strengths, computed (gas phase, 298.15 K, bond dissociation enthalpies in kJ/mol, machine-learned potential, ±2 kJ/mol)

C=CC=CC=NN(C)C + Br → C=CBr + C=CC=NN(C)C: ΔH 56 kJ/mol
  broken: C-C in C=CC=CC=NN(C)C 492, Br-H in Br 365
  formed: C-Br in C=CBr 334, C-H in C=CC=NN(C)C 467